A distorted molecule, computed positions (Å), displacements from the relaxed shape (Å), forces (kJ/mol/Å, ±0.9) and work on the way back, half of force times distance (kJ/mol). Atoms in the order of the SMILES, hydrogens last

## N[C@H](Cc1ccc(Cl)cc1)c1ccncc1

atom	x (Å)	y (Å)	z (Å)	dx (Å)	dy (Å)	dz (Å)	Fx (kJ/mol/Å)	Fy (kJ/mol/Å)	Fz (kJ/mol/Å)	work (kJ/mol)
N1	0.017	1.780	0.671	-0.089	0.112	0.008	372.7	-529.4	-50.4	46.4
C2	-0.534	0.464	0.188	0.069	-0.117	0.190	288.1	957.3	-795.0	121.6
C3	0.321	-0.522	-0.372	-0.098	-0.051	0.090	-14.8	570.4	-942.0	56.2
C4	1.196	-1.039	0.400	0.058	0.066	-0.296	539.9	-1008.4	1424.7	228.5
C5	2.386	-0.721	1.189	-0.016	-0.052	0.098	44.9	308.6	-431.8	29.5
C6	3.077	-1.241	2.290	0.032	-0.014	0.099	-258.5	-93.9	-280.0	17.3
C7	2.399	-2.305	2.821	-0.012	-0.071	-0.084	107.3	16.6	319.5	14.7
Cl8	3.248	-2.966	4.256	0.049	-0.034	-0.023	-49.8	-23.7	-40.2	0.4
C9	1.090	-2.643	2.611	-0.064	0.048	0.079	350.7	653.7	-945.6	32.9
C10	0.583	-2.112	1.274	0.056	0.010	-0.158	-61.0	-132.7	194.6	17.7
C11	-1.314	1.214	-1.287	0.050	0.114	-0.092	-459.4	-1064.5	808.4	109.3
C12	-2.591	0.435	-1.411	-0.010	-0.099	0.149	104.2	536.2	-661.8	76.4
C13	-3.298	0.977	-2.865	-0.069	-0.018	-0.165	1132.2	-49.3	1012.1	122.1
N14	-2.697	1.886	-3.414	0.057	-0.079	0.070	-14.1	453.1	-403.9	32.4
C15	-1.678	2.590	-3.009	-0.091	0.084	0.113	437.6	14.5	-46.1	21.9
C16	-0.758	2.109	-1.986	0.104	-0.007	0.016	-134.8	508.7	-472.5	12.6
H17	-0.656	2.331	1.056	-0.103	-0.018	0.036	-214.9	141.2	163.8	-12.7
H18	0.663	1.342	1.344	0.041	0.034	-0.111	-4.2	172.6	57.0	0.3
H19	-1.233	0.049	0.606	0.089	-0.026	-0.050	-732.3	-359.2	510.3	40.7
H20	-0.124	-1.096	-1.159	-0.017	0.138	-0.122	-81.6	-102.2	31.1	8.3
H21	1.050	0.009	-1.081	-0.080	-0.012	0.047	-94.8	56.2	-2.2	-3.4
H22	2.871	0.061	0.593	-0.022	-0.055	0.063	66.0	27.1	68.0	-0.7
H23	4.095	-1.074	2.462	0.070	-0.185	-0.031	98.4	65.3	37.7	3.2
H24	0.745	-3.242	3.224	0.064	0.240	0.128	-413.7	-567.2	490.6	49.9
H25	-0.412	-2.572	1.000	0.038	-0.091	-0.135	93.4	74.5	8.6	2.2
H26	-3.153	-0.275	-0.881	-0.126	-0.022	0.085	19.8	-76.4	121.9	-4.8
H27	-4.095	0.614	-2.971	0.084	0.048	0.026	-1105.1	-481.7	-283.3	61.7
H28	-1.252	3.402	-3.685	-0.039	0.109	0.078	-106.0	-85.0	79.7	-0.5
H29	0.098	2.670	-1.732	0.024	0.074	0.023	90.0	17.6	26.7	-2.0

Sum of the work: 1082.0 kJ/mol. Energy above the relaxed shape: 1129.2 kJ/mol